## Computed effects of one substituent (isolated molecules, 298.15 K, from a machine-learned potential, ±2 kJ/mol)

### Addition of hydrogen cyanide to the carbonyl group with C#N

{"substituent": "isopropenyl", "molecule": "C=C(C)C(O)C(=O)CO", "product": "C=C(C)C(O)C(O)(C#N)CO", "reaction_enthalpy_kj_per_mol": -41}
{"substituent": "phenyl", "molecule": "O=C(CO)C(O)c1ccccc1", "product": "N#CC(O)(CO)C(O)c1ccccc1", "reaction_enthalpy_kj_per_mol": -47}
{"substituent": "propargyl", "molecule": "C#CCC(O)C(=O)CO", "product": "C#CCC(O)C(O)(C#N)CO", "reaction_enthalpy_kj_per_mol": -53}
{"substituent": "allyl", "molecule": "C=CCC(O)C(=O)CO", "product": "C=CCC(O)C(O)(C#N)CO", "reaction_enthalpy_kj_per_mol": -43}
{"substituent": "vinyl", "molecule": "C=CC(O)C(=O)CO", "product": "C=CC(O)C(O)(C#N)CO", "reaction_enthalpy_kj_per_mol": -47}
{"substituent": "tert-butyl", "molecule": "CC(C)(C)C(O)C(=O)CO", "product": "CC(C)(C)C(O)C(O)(C#N)CO", "reaction_enthalpy_kj_per_mol": -37}
{"substituent": "trifluoromethoxy", "molecule": "O=C(CO)C(O)OC(F)(F)F", "product": "N#CC(O)(CO)C(O)OC(F)(F)F", "reaction_enthalpy_kj_per_mol": -50}
{"substituent": "nitro", "molecule": "O=C(CO)C(O)[N+](=O)[O-]", "product": "N#CC(O)(CO)C(O)[N+](=O)[O-]", "reaction_enthalpy_kj_per_mol": -44}
{"substituent": "trifluoromethyl", "molecule": "O=C(CO)C(O)C(F)(F)F", "product": "N#CC(O)(CO)C(O)C(F)(F)F", "reaction_enthalpy_kj_per_mol": -37}
{"substituent": "methylsulfonyl", "molecule": "CS(=O)(=O)C(O)C(=O)CO", "product": "CS(=O)(=O)C(O)C(O)(C#N)CO", "reaction_enthalpy_kj_per_mol": -40}
{"substituent": "4-pyridyl", "molecule": "O=C(CO)C(O)c1ccncc1", "product": "N#CC(O)(CO)C(O)c1ccncc1", "reaction_enthalpy_kj_per_mol": -51}
{"substituent": "cyclopropyl", "molecule": "O=C(CO)C(O)C1CC1", "product": "N#CC(O)(CO)C(O)C1CC1", "reaction_enthalpy_kj_per_mol": -48}
{"substituent": "carboxy", "molecule": "O=C(O)C(O)C(=O)CO", "product": "N#CC(O)(CO)C(O)C(=O)O", "reaction_enthalpy_kj_per_mol": -40}
{"substituent": "fluoromethyl", "molecule": "O=C(CO)C(O)CF", "product": "N#CC(O)(CO)C(O)CF", "reaction_enthalpy_kj_per_mol": -50}
{"substituent": "acetoxy", "molecule": "CC(=O)OC(O)C(=O)CO", "product": "CC(=O)OC(O)C(O)(C#N)CO", "reaction_enthalpy_kj_per_mol": -61}
{"substituent": "carboxymethyl", "molecule": "O=C(O)CC(O)C(=O)CO", "product": "N#CC(O)(CO)C(O)CC(=O)O", "reaction_enthalpy_kj_per_mol": -52}
{"substituent": "4-aminophenyl", "molecule": "Nc1ccc(C(O)C(=O)CO)cc1", "product": "N#CC(O)(CO)C(O)c1ccc(N)cc1", "reaction_enthalpy_kj_per_mol": -47}
{"substituent": "2-hydroxyethyl", "molecule": "O=C(CO)C(O)CCO", "product": "N#CC(O)(CO)C(O)CCO", "reaction_enthalpy_kj_per_mol": -45}
{"substituent": "dihydroxyboryl", "molecule": "O=C(CO)C(O)B(O)O", "product": "N#CC(O)(CO)C(O)B(O)O", "reaction_enthalpy_kj_per_mol": -34}
{"substituent": "2-thienyl", "molecule": "O=C(CO)C(O)c1cccs1", "product": "N#CC(O)(CO)C(O)c1cccs1", "reaction_enthalpy_kj_per_mol": -53}

### Bond dissociation enthalpy

{"substituent": "H", "molecule": "C[SiH2]CO", "product": "[CH3] + OC[SiH2]", "bond_dissociation_enthalpy_kj_per_mol": 381}
{"substituent": "methylsulfonyl", "molecule": "CS(=O)(=O)C[SiH2]CO", "product": "[CH2]S(C)(=O)=O + OC[SiH2]", "bond_dissociation_enthalpy_kj_per_mol": 405}
{"substituent": "acetamido", "molecule": "CC(=O)NC[SiH2]CO", "product": "[CH2]NC(C)=O + OC[SiH2]", "bond_dissociation_enthalpy_kj_per_mol": 352}
{"substituent": "vinyl", "molecule": "C=CC[SiH2]CO", "product": "[CH2]C=C + OC[SiH2]", "bond_dissociation_enthalpy_kj_per_mol": 314}
{"substituent": "dimethylphosphino", "molecule": "CP(C)C[SiH2]CO", "product": "[CH2]P(C)C + OC[SiH2]", "bond_dissociation_enthalpy_kj_per_mol": 365}
{"substituent": "allyl", "molecule": "C=CCC[SiH2]CO", "product": "[CH2]CC=C + OC[SiH2]", "bond_dissociation_enthalpy_kj_per_mol": 367}

### Hydration of the carbonyl group with O

{"substituent": "ethyl", "molecule": "CCCC(=O)C[Si](C)(C)C", "product": "CCCC(O)(O)C[Si](C)(C)C", "reaction_enthalpy_kj_per_mol": -6}
{"substituent": "2-thienyl", "molecule": "C[Si](C)(C)CC(=O)Cc1cccs1", "product": "C[Si](C)(C)CC(O)(O)Cc1cccs1", "reaction_enthalpy_kj_per_mol": -17}
{"substituent": "H", "molecule": "CC(=O)C[Si](C)(C)C", "product": "CC(O)(O)C[Si](C)(C)C", "reaction_enthalpy_kj_per_mol": -10}
{"substituent": "methoxycarbonyl", "molecule": "COC(=O)CC(=O)C[Si](C)(C)C", "product": "COC(=O)CC(O)(O)C[Si](C)(C)C", "reaction_enthalpy_kj_per_mol": -26}
{"substituent": "hydroxymethyl", "molecule": "C[Si](C)(C)CC(=O)CCO", "product": "C[Si](C)(C)CC(O)(O)CCO", "reaction_enthalpy_kj_per_mol": -9}
{"substituent": "carbamoyl", "molecule": "C[Si](C)(C)CC(=O)CC(N)=O", "product": "C[Si](C)(C)CC(O)(O)CC(N)=O", "reaction_enthalpy_kj_per_mol": -12}
{"substituent": "cyanomethyl", "molecule": "C[Si](C)(C)CC(=O)CCC#N", "product": "C[Si](C)(C)CC(O)(O)CCC#N", "reaction_enthalpy_kj_per_mol": -6}